# Conformers (computed, isolated molecules, atoms numbered as in the SMILES, hydrogens last, ±0.004 eV)

## COC/C=C/C=C/C=C/c1ccco1

conformer	shape	relative energy (eV)
1	C1-O2-C3-C4 70°; O2-C3-C4-C5 -122°; C4-C5-C6-C7 180°; C6-C7-C8-C9 180°; C8-C9-C10-C11 179°	0.000
2	C1-O2-C3-C4 -178°; O2-C3-C4-C5 -126°; C4-C5-C6-C7 -180°; C6-C7-C8-C9 -180°; C8-C9-C10-C11 180°	0.017
3	C1-O2-C3-C4 -81°; O2-C3-C4-C5 -11°; C4-C5-C6-C7 -180°; C6-C7-C8-C9 180°; C8-C9-C10-C11 179°	0.030
4	C1-O2-C3-C4 70°; O2-C3-C4-C5 -122°; C4-C5-C6-C7 180°; C6-C7-C8-C9 180°; C8-C9-C10-C11 0°	0.052
5	C1-O2-C3-C4 -176°; O2-C3-C4-C5 -126°; C4-C5-C6-C7 180°; C6-C7-C8-C9 -180°; C8-C9-C10-C11 -1°	0.068

## COC/C=C/C=C\C=C/c1ccco1

conformer	shape	relative energy (eV)
1	C1-O2-C3-C4 69°; O2-C3-C4-C5 -122°; C4-C5-C6-C7 180°; C6-C7-C8-C9 -179°; C8-C9-C10-C11 180°	0.000
2	C1-O2-C3-C4 80°; O2-C3-C4-C5 12°; C4-C5-C6-C7 -180°; C6-C7-C8-C9 -180°; C8-C9-C10-C11 -178°	0.024
3	C1-O2-C3-C4 -177°; O2-C3-C4-C5 -129°; C4-C5-C6-C7 177°; C6-C7-C8-C9 170°; C8-C9-C10-C11 -23°	0.050
4	C1-O2-C3-C4 -81°; O2-C3-C4-C5 -12°; C4-C5-C6-C7 178°; C6-C7-C8-C9 171°; C8-C9-C10-C11 -22°	0.057
5	C1-O2-C3-C4 -76°; O2-C3-C4-C5 -118°; C4-C5-C6-C7 178°; C6-C7-C8-C9 171°; C8-C9-C10-C11 -24°	0.101